**Conformers, calculated (gas phase, atoms numbered as in the SMILES, hydrogens last, from a machine-learned potential, ±0.4 kJ/mol)**

CC(=O)NC1=CCC[C@@H]1c1cccs1

conformer: shape | energy above the lowest (kJ/mol)
1: C1-C2-N4-C5 180°; C2-N4-C5-C6 -1°; C8-C9-C10-C11 132° | 0.0
2: C1-C2-N4-C5 179°; C2-N4-C5-C6 -1°; C8-C9-C10-C11 112° | 4.2
3: C1-C2-N4-C5 176°; C2-N4-C5-C6 3°; C8-C9-C10-C11 -87° | 4.7
4: C1-C2-N4-C5 -178°; C2-N4-C5-C6 -159°; C8-C9-C10-C11 121° | 8.2
5: C1-C2-N4-C5 -2°; C2-N4-C5-C6 -2°; C8-C9-C10-C11 134° | 11.4

CC(=O)N[C@@H]1C=CCC1

1: C1-C2-N4-C5 -176°; C2-N4-C5-C6 -166° | 0.0
2: C1-C2-N4-C5 180°; C2-N4-C5-C6 -163° | 0.0
3: C1-C2-N4-C5 -175°; C2-N4-C5-C6 -159° | 1.3
4: C1-C2-N4-C5 -175°; C2-N4-C5-C6 66° | 7.1
5: C1-C2-N4-C5 13°; C2-N4-C5-C6 -165° | 10.1

CC(=O)N[C@@H]1CCC=C1C(=O)O

1: C1-C2-N4-C5 169°; C2-N4-C5-C6 53°; C8-C9-C10-O11 -176°; C9-C10-O12-H23 -180° | 0.0
2: C1-C2-N4-C5 -169°; C2-N4-C5-C6 -66°; C8-C9-C10-O11 -173°; C9-C10-O12-H23 -178°; hydrogen bond N4-H···O11 2.13 Å | 1.4
3: C1-C2-N4-C5 177°; C2-N4-C5-C6 -154°; C8-C9-C10-O11 5°; C9-C10-O12-H23 9°; hydrogen bond O12-H···O3 1.73 Å | 3.9
4: C1-C2-N4-C5 -169°; C2-N4-C5-C6 -77°; C8-C9-C10-O11 -167°; C9-C10-O12-H23 -179° | 5.5
5: C1-C2-N4-C5 171°; C2-N4-C5-C6 53°; C8-C9-C10-O11 1°; C9-C10-O12-H23 -179° | 6.3